## Computed reaction energies (gas phase, 298.15 K, from a machine-learned potential, ±3 kJ/mol)

reaction: type; ΔH (kJ/mol); Gibbs energy of reaction (kJ/mol)
Fn1cccc1 + nitric acid (O[N+](=O)[O-]) ⇌ O=[N+]([O-])c1cccn1F + water (O): nitration of the aromatic ring with nitric acid; -93.2; -89.8
Fn1cccc1 + nitric acid (O[N+](=O)[O-]) ⇌ O=[N+]([O-])c1ccn(F)c1 + water (O): nitration of the aromatic ring with nitric acid; -122.3; -117.8
N#CCn1cccc1 + chlorine (ClCl) ⇌ N#CC(Cl)n1cccc1 + hydrogen chloride (Cl): chlorination of a saturated carbon; -102.8; -100.1
N#CCn1cccc1 + methane (C) ⇌ hydrogen cyanide (C#N) + CCn1cccc1: exchange of groups with methane; 14.0; 12.5
NC(=O)n1cccc1 + nitric acid (O[N+](=O)[O-]) ⇌ NC(=O)n1cccc1[N+](=O)[O-] + water (O): nitration of the aromatic ring with nitric acid; -102.2; -95.1
NC(=O)n1cccc1 + chlorine (ClCl) ⇌ NC(=O)n1cccc1Cl + hydrogen chloride (Cl): chlorination of the aromatic ring; -104.3; -104.4
O=C(O)n1cccc1 + methylamine (CN) ⇌ CNC(=O)n1cccc1 + water (O): condensation of the acid with methylamine; -25.4; -23.3
O=C(O)n1cccc1 + methanol (CO) ⇌ COC(=O)n1cccc1 + water (O): esterification with methanol; -20.9; -16.4
O=[N+]([O-])n1cccc1 + nitric acid (O[N+](=O)[O-]) ⇌ O=[N+]([O-])c1ccn([N+](=O)[O-])c1 + water (O): nitration of the aromatic ring with nitric acid; -111.9; -108.4
O=[N+]([O-])n1cccc1 + nitric acid (O[N+](=O)[O-]) ⇌ O=[N+]([O-])c1cccn1[N+](=O)[O-] + water (O): nitration of the aromatic ring with nitric acid; -71.5; -67.5